Computed bond lengths and angles (gas phase, atoms numbered as in the SMILES, hydrogens last)

**CC(=O)/C=C\C=C/c1cccs1**

bond: length (Å)
C1-C2: 1.509
C2=O3: 1.217
C2-C4: 1.481
C4=C5: 1.350
C5-C6: 1.447
C6=C7: 1.351
C7-C8: 1.455
C8:C9: 1.376
C9:C10: 1.418
C10:C11: 1.367
C11:S12: 1.708
S12:C8: 1.726

angle: value (degrees)
C1-C2-O3: 121.3
C1-C2-C4: 115.3
O3-C2-C4: 123.4
C2-C4-C5: 126.3
C4-C5-C6: 126.9
C5-C6-C7: 124.2
C6-C7-C8: 126.9
C7-C8-C9: 130.3
C7-C8-S12: 119.4
C9-C8-S12: 110.3
C8-C9-C10: 113.1
C9-C10-C11: 112.5
C10-C11-S12: 111.6
C11-S12-C8: 92.5

**CC(=O)/C=C\C=C\c1cccs1**

bond: length (Å)
C1-C2: 1.509
C2=O3: 1.218
C2-C4: 1.479
C4=C5: 1.351
C5-C6: 1.442
C6=C7: 1.350
C7-C8: 1.443
C8:C9: 1.376
C9:C10: 1.417
C10:C11: 1.367
C11:S12: 1.711
S12:C8: 1.725

angle: value (degrees)
C1-C2-O3: 121.1
C1-C2-C4: 115.4
O3-C2-C4: 123.5
C2-C4-C5: 126.2
C4-C5-C6: 127.6
C5-C6-C7: 120.6
C6-C7-C8: 126.0
C7-C8-C9: 126.3
C7-C8-S12: 123.1
C9-C8-S12: 110.6
C8-C9-C10: 113.2
C9-C10-C11: 112.1
C10-C11-S12: 112.0
C11-S12-C8: 92.1

**CC(=O)C/C=C/C=C/C(=O)O**

bond: length (Å)
C1-C2: 1.506
C2=O3: 1.209
C2-C4: 1.521
C4-C5: 1.490
C5=C6: 1.340
C6-C7: 1.447
C7=C8: 1.341
C8-C9: 1.471
C9=O10: 1.206
C9-O11: 1.352

angle: value (degrees)
C1-C2-O3: 122.3
C1-C2-C4: 115.9
O3-C2-C4: 121.8
C2-C4-C5: 113.2
C4-C5-C6: 123.9
C5-C6-C7: 122.6
C6-C7-C8: 123.8
C7-C8-C9: 120.2
C8-C9-O10: 126.2
C8-C9-O11: 111.4
O10-C9-O11: 122.4